Molecules in contact (calculated, gas phase, best geometry found, against the relaxed molecules far apart, machine-learned potential, ±0.004 eV)

{"pair": "Br with Cc1ccccc1", "binding_energy_ev": 0.185}
{"pair": "COC=O with NN", "binding_energy_ev": 0.208}
{"pair": "[C-]#[N+]C[SiH3] with CC(C)=O", "binding_energy_ev": 0.297}
{"pair": "CO[SiH2]CN with Cc1ccccc1", "binding_energy_ev": 0.193}
{"pair": "NCOCO with CO", "binding_energy_ev": 0.248}
{"pair": "CC with C=O", "binding_energy_ev": 0.057}

17
Br and Cc1ccccc1, binding energy 0.185 eV
Br 3.0047 1.1679 1.0027
H 1.7003 0.9100 0.5007
C 0.5025 -2.0800 -0.8072
C -0.0772 -0.7767 -0.3367
C -0.1126 0.3338 -1.1820
C -0.6019 1.5573 -0.7359
C -1.0659 1.6899 0.5688
C -1.0414 0.5896 1.4185
C -0.5526 -0.6320 0.9668
H 0.2956 -2.2429 -1.8633
H 0.0962 -2.9168 -0.2430
H 1.5858 -2.0860 -0.6772
H 0.2520 0.2393 -2.1967
H -0.6149 2.4061 -1.4050
H -1.4409 2.6405 0.9192
H -1.3982 0.6821 2.4345
H -0.5316 -1.4821 1.6358

14
COC=O and NN, binding energy 0.208 eV
C 1.0764 1.1129 -0.7908
O -0.0179 1.9281 -1.2506
C -1.1282 1.2630 -1.5397
O -1.2792 0.0718 -1.4570
H 0.8246 0.6278 0.1472
H 1.3124 0.3556 -1.5331
H 1.9061 1.7973 -0.6629
H -1.9010 1.9600 -1.8727
N 0.6223 -1.4981 1.5266
N -0.7467 -1.0868 1.4084
H 0.9171 -1.2873 2.4690
H 0.7250 -2.4969 1.3931
H -0.9342 -0.9396 0.4251
H -1.3767 -1.8079 1.7375

19
[C-]#[N+]C[SiH3] and CC(C)=O, binding energy 0.297 eV
C 0.0392 2.2347 0.3727
N -0.8029 1.6514 -0.1918
C -1.7669 0.8928 -0.9165
Si -1.0934 0.4009 -2.6138
H -1.9944 -0.0031 -0.3409
H -2.6746 1.4865 -1.0178
H -2.0802 -0.4909 -3.2482
H 0.1983 -0.2808 -2.4469
H -0.9189 1.6168 -3.4281
C 1.9639 -0.8118 0.4211
C 0.6179 -1.0005 1.0659
C 0.4989 -0.5781 2.5044
O -0.3269 -1.4541 0.4511
H 1.9543 -1.2061 -0.5900
H 2.1994 0.2532 0.4011
H 2.7368 -1.3058 1.0098
H 1.2133 -1.1320 3.1141
H -0.5099 -0.7537 2.8643
H 0.7461 0.4805 2.5896